**Tautomers, computed (isolated molecules, 298.15 K, ±0.02 eV)**

tautomer A: tautomer B | ΔH (A to B) (eV) | ΔG (A to B) (eV)
NCc1cccc(N=C(O)CCl)c1: NCc1cccc(NC(=O)CCl)c1 | -0.586 | -0.600
NCc1cccc(NC(O)=CCl)c1: NCc1cccc(NC(=O)CCl)c1 | -1.079 | -1.090